Computed positions (Å), relaxed molecules. Atoms in the order of the SMILES, hydrogens last

**C#C[C@@H]1C=C[C@H](c2ccc(C)cc2)C=C1**

| atom | x (Å) | y (Å) | z (Å) |
| --- | --- | --- | --- |
| C1 | -3.932 | -1.686 | 1.905 |
| C2 | -3.363 | -0.628 | 1.987 |
| C3 | -2.655 | 0.659 | 2.075 |
| C4 | -2.598 | 1.323 | 0.725 |
| C5 | -1.463 | 1.688 | 0.133 |
| C6 | -0.096 | 1.466 | 0.714 |
| C7 | 0.750 | 0.622 | -0.224 |
| C8 | 0.363 | -0.681 | -0.536 |
| C9 | 1.130 | -1.459 | -1.392 |
| C10 | 2.304 | -0.962 | -1.961 |
| C11 | 3.112 | -1.798 | -2.913 |
| C12 | 2.688 | 0.337 | -1.643 |
| C13 | 1.920 | 1.120 | -0.785 |
| C14 | -0.160 | 0.838 | 2.076 |
| C15 | -1.288 | 0.468 | 2.679 |
| H16 | -4.436 | -2.618 | 1.835 |
| H17 | -3.243 | 1.294 | 2.747 |
| H18 | -3.547 | 1.492 | 0.234 |
| H19 | -1.499 | 2.156 | -0.844 |
| H20 | 0.405 | 2.435 | 0.802 |
| H21 | -0.544 | -1.084 | -0.103 |
| H22 | 0.817 | -2.471 | -1.621 |
| H23 | 2.763 | -1.668 | -3.938 |
| H24 | 4.164 | -1.517 | -2.884 |
| H25 | 3.036 | -2.855 | -2.669 |
| H26 | 3.598 | 0.743 | -2.066 |
| H27 | 2.239 | 2.129 | -0.550 |
| H28 | 0.788 | 0.662 | 2.568 |
| H29 | -1.257 | -0.002 | 3.653 |

Angles: C1–C2–C3 179°, C2–C3–C4 111°, C2–C3–C15 110°, C4–C3–C15 112°, C3–C4–C5 124°, C4–C5–C6 124°, C5–C6–C7 110°, C5–C6–C14 112°, C7–C6–C14 111°, C6–C7–C8 120°, C6–C7–C13 121°, C8–C7–C13 119°, C7–C8–C9 121°, C8–C9–C10 121°, C9–C10–C11 121°, C9–C10–C12 118°, C11–C10–C12 121°, C10–C12–C13 121°, C7–C13–C12 121°, C6–C14–C15 124°, C3–C15–C14 123°

C6 [C@H]: H20, C7, C14 anticlockwise seen from C5

**CO/C=C/C=C\C=C\C1CCC1**

| atom | x (Å) | y (Å) | z (Å) |
| --- | --- | --- | --- |
| C1 | 1.097 | 4.532 | 1.456 |
| O2 | 2.305 | 4.562 | 0.721 |
| C3 | 2.587 | 3.452 | 0.008 |
| C4 | 1.862 | 2.324 | -0.079 |
| C5 | 2.313 | 1.221 | -0.903 |
| C6 | 1.682 | 0.039 | -1.070 |
| C7 | 0.432 | -0.353 | -0.453 |
| C8 | -0.157 | -1.542 | -0.657 |
| C9 | -1.434 | -1.970 | -0.037 |
| C10 | -1.480 | -3.309 | 0.745 |
| C11 | -2.901 | -3.538 | 0.189 |
| C12 | -2.557 | -2.544 | -0.941 |
| H13 | 1.021 | 5.491 | 1.957 |
| H14 | 1.112 | 3.729 | 2.195 |
| H15 | 0.244 | 4.393 | 0.790 |
| H16 | 3.520 | 3.566 | -0.527 |
| H17 | 0.934 | 2.227 | 0.463 |
| H18 | 3.247 | 1.374 | -1.432 |
| H19 | 2.142 | -0.694 | -1.724 |
| H20 | -0.057 | 0.352 | 0.210 |
| H21 | 0.323 | -2.258 | -1.321 |
| H22 | -1.838 | -1.168 | 0.585 |
| H23 | -1.338 | -3.269 | 1.823 |
| H24 | -0.771 | -4.020 | 0.318 |
| H25 | -3.655 | -3.126 | 0.858 |
| H26 | -3.185 | -4.549 | -0.088 |
| H27 | -3.326 | -1.859 | -1.288 |
| H28 | -2.123 | -3.061 | -1.797 |

Angles: C1–O2–C3 116°, O2–C3–C4 128°, C3–C4–C5 121°, C4–C5–C6 126°, C5–C6–C7 126°, C6–C7–C8 124°, C7–C8–C9 125°, C8–C9–C10 119°, C8–C9–C12 119°, C10–C9–C12 87°, C9–C10–C11 88°, C10–C11–C12 88°, C9–C12–C11 88°

C3=C4 E: O2 and C5 on opposite sides
C5=C6 Z: C4 and C7 on the same side
C7=C8 E: C6 and C9 on opposite sides

**CO[C@](O)(COC(C)=O)c1ccc(F)cc1**

| atom | x (Å) | y (Å) | z (Å) |
| --- | --- | --- | --- |
| C1 | 0.244 | -0.652 | -3.120 |
| O2 | -0.404 | 0.319 | -2.310 |
| C3 | -0.484 | -0.024 | -0.945 |
| O4 | -1.129 | -1.246 | -0.746 |
| C5 | -1.299 | 1.140 | -0.379 |
| O6 | -1.551 | 0.987 | 1.020 |
| C7 | -2.664 | 0.313 | 1.355 |
| C8 | -2.875 | 0.328 | 2.836 |
| O9 | -3.397 | -0.216 | 0.553 |
| C10 | 0.891 | -0.104 | -0.308 |
| C11 | 1.202 | -1.082 | 0.631 |
| C12 | 2.459 | -1.116 | 1.229 |
| C13 | 3.387 | -0.160 | 0.870 |
| F14 | 4.603 | -0.188 | 1.440 |
| C15 | 3.111 | 0.827 | -0.060 |
| C16 | 1.852 | 0.847 | -0.646 |
| H17 | 0.186 | -0.280 | -4.138 |
| H18 | -0.260 | -1.615 | -3.049 |
| H19 | 1.290 | -0.771 | -2.835 |
| H20 | -2.080 | -1.087 | -0.720 |
| H21 | -2.238 | 1.212 | -0.924 |
| H22 | -0.735 | 2.061 | -0.482 |
| H23 | -3.178 | 1.330 | 3.137 |
| H24 | -1.946 | 0.095 | 3.347 |
| H25 | -3.651 | -0.382 | 3.098 |
| H26 | 0.460 | -1.822 | 0.888 |
| H27 | 2.720 | -1.869 | 1.958 |
| H28 | 3.870 | 1.554 | -0.315 |
| H29 | 1.617 | 1.601 | -1.386 |

Angles: C1–O2–C3 114°, O2–C3–O4 112°, O2–C3–C5 102°, O2–C3–C10 112°, O4–C3–C5 112°, O4–C3–C10 108°, C5–C3–C10 112°, C3–C5–O6 112°, C5–O6–C7 116°, O6–C7–C8 111°, O6–C7–O9 124°, C8–C7–O9 125°, C3–C10–C11 122°, C3–C10–C16 119°, C11–C10–C16 119°, C10–C11–C12 121°, C11–C12–C13 119°, C12–C13–F14 119°, C12–C13–C15 122°, F14–C13–C15 119°, C13–C15–C16 118°, C10–C16–C15 121°

**CC(C)C[C@H](Br)N=O**

| atom | x (Å) | y (Å) | z (Å) |
| --- | --- | --- | --- |
| C1 | 0.369 | 1.497 | 1.477 |
| C2 | -0.359 | 0.541 | 0.542 |
| C3 | -0.859 | 1.273 | -0.697 |
| C4 | 0.571 | -0.618 | 0.185 |
| C5 | -0.012 | -1.650 | -0.751 |
| Br6 | -1.566 | -2.534 | -0.006 |
| N7 | 0.988 | -2.751 | -0.917 |
| O8 | 1.312 | -2.902 | -2.068 |
| H9 | 0.725 | 0.983 | 2.370 |
| H10 | 1.232 | 1.941 | 0.978 |
| H11 | -0.289 | 2.306 | 1.792 |
| H12 | -1.220 | 0.126 | 1.071 |
| H13 | -0.021 | 1.635 | -1.296 |
| H14 | -1.481 | 0.637 | -1.326 |
| H15 | -1.460 | 2.136 | -0.410 |
| H16 | 1.465 | -0.219 | -0.307 |
| H17 | 0.900 | -1.129 | 1.092 |
| H18 | -0.294 | -1.271 | -1.730 |

Angles: C1–C2–C3 111°, C1–C2–C4 109°, C3–C2–C4 112°, C2–C4–C5 115°, C4–C5–Br6 113°, C4–C5–N7 108°, Br6–C5–N7 104°, C5–N7–O8 112°

C5 [C@H]: H18, Br6, N7 anticlockwise seen from C4

**CC[C@H]1C[C@H]1OC**

| atom | x (Å) | y (Å) | z (Å) |
| --- | --- | --- | --- |
| C1 | -1.827 | 1.140 | -1.240 |
| C2 | -0.325 | 0.909 | -1.346 |
| C3 | 0.047 | -0.515 | -1.029 |
| C4 | 1.415 | -0.835 | -0.467 |
| C5 | 0.186 | -0.948 | 0.392 |
| O6 | -0.034 | 0.016 | 1.372 |
| C7 | 0.731 | -0.246 | 2.530 |
| H8 | -2.087 | 2.167 | -1.492 |
| H9 | -2.168 | 0.938 | -0.226 |
| H10 | -2.372 | 0.481 | -1.918 |
| H11 | 0.024 | 1.151 | -2.352 |
| H12 | 0.195 | 1.575 | -0.658 |
| H13 | -0.380 | -1.257 | -1.692 |
| H14 | 1.922 | -1.735 | -0.780 |
| H15 | 2.051 | 0.017 | -0.270 |
| H16 | -0.154 | -1.942 | 0.665 |
| H17 | 0.505 | 0.536 | 3.249 |
| H18 | 1.800 | -0.237 | 2.302 |
| H19 | 0.472 | -1.217 | 2.960 |

Angles: C1–C2–C3 112°, C2–C3–C4 120°, C2–C3–C5 120°, C4–C3–C5 60°, C3–C4–C5 59°, C3–C5–C4 61°, C3–C5–O6 117°, C4–C5–O6 119°, C5–O6–C7 111°

**COC[C@H]1C=C(CF)C1**

| atom | x (Å) | y (Å) | z (Å) |
| --- | --- | --- | --- |
| C1 | 0.842 | -0.314 | 3.325 |
| O2 | -0.081 | -0.367 | 2.263 |
| C3 | 0.261 | 0.535 | 1.234 |
| C4 | -0.763 | 0.416 | 0.136 |
| C5 | -0.440 | 1.159 | -1.146 |
| C6 | -0.362 | 0.042 | -1.883 |
| C7 | -0.118 | -0.223 | -3.319 |
| F8 | 0.943 | -1.111 | -3.465 |
| C9 | -0.672 | -0.885 | -0.725 |
| H10 | 0.873 | 0.683 | 3.773 |
| H11 | 0.521 | -1.032 | 4.073 |
| H12 | 1.850 | -0.575 | 2.986 |
| H13 | 0.290 | 1.560 | 1.626 |
| H14 | 1.259 | 0.301 | 0.839 |
| H15 | -1.760 | 0.601 | 0.538 |
| H16 | -0.327 | 2.209 | -1.376 |
| H17 | 0.137 | 0.694 | -3.850 |
| H18 | -0.986 | -0.685 | -3.790 |
| H19 | -1.599 | -1.449 | -0.806 |
| H20 | 0.134 | -1.556 | -0.431 |

Angles: C1–O2–C3 112°, O2–C3–C4 108°, C3–C4–C5 116°, C3–C4–C9 115°, C5–C4–C9 86°, C4–C5–C6 94°, C5–C6–C7 134°, C5–C6–C9 94°, C7–C6–C9 132°, C6–C7–F8 110°, C4–C9–C6 86°

**C[Si](C)(C)C[C@](O)(C#N)c1ccc([N+](=O)[O-])cc1**

| atom | x (Å) | y (Å) | z (Å) |
| --- | --- | --- | --- |
| C1 | 3.248 | 2.035 | 0.002 |
| Si2 | 1.521 | 1.359 | -0.209 |
| C3 | 0.579 | 2.399 | -1.438 |
| C4 | 0.648 | 1.369 | 1.441 |
| C5 | 1.767 | -0.422 | -0.820 |
| C6 | 0.592 | -1.221 | -1.383 |
| O7 | 1.078 | -2.539 | -1.608 |
| C8 | 0.182 | -0.642 | -2.684 |
| N9 | -0.139 | -0.205 | -3.706 |
| C10 | -0.583 | -1.240 | -0.416 |
| C11 | -0.440 | -1.967 | 0.767 |
| C12 | -1.449 | -1.972 | 1.717 |
| C13 | -2.600 | -1.242 | 1.461 |
| N14 | -3.673 | -1.239 | 2.466 |
| O15 | -3.504 | -1.908 | 3.473 |
| O16 | -4.664 | -0.565 | 2.230 |
| C17 | -2.778 | -0.524 | 0.293 |
| C18 | -1.758 | -0.531 | -0.653 |
| H19 | 3.781 | 2.066 | -0.950 |
| H20 | 3.833 | 1.425 | 0.692 |
| H21 | 3.218 | 3.051 | 0.400 |
| H22 | -0.463 | 2.092 | -1.527 |
| H23 | 1.021 | 2.357 | -2.434 |
| H24 | 0.588 | 3.440 | -1.109 |
| H25 | -0.385 | 1.027 | 1.366 |
| H26 | 1.159 | 0.731 | 2.164 |
| H27 | 0.632 | 2.382 | 1.847 |
| H28 | 2.151 | -1.000 | 0.025 |
| H29 | 2.555 | -0.424 | -1.578 |
| H30 | 0.361 | -3.074 | -1.962 |
| H31 | 0.465 | -2.533 | 0.938 |
| H32 | -1.359 | -2.525 | 2.639 |
| H33 | -3.695 | 0.019 | 0.131 |
| H34 | -1.887 | 0.018 | -1.576 |

Angles: C1–Si2–C3 110°, C1–Si2–C4 109°, C1–Si2–C5 105°, C3–Si2–C4 110°, C3–Si2–C5 112°, C4–Si2–C5 110°, Si2–C5–C6 121°, C5–C6–O7 106°, C5–C6–C8 109°, C5–C6–C10 111°, O7–C6–C8 109°, O7–C6–C10 111°, C8–C6–C10 110°, C6–C8–N9 179°, C6–C10–C11 118°, C6–C10–C18 122°, C11–C10–C18 120°, C10–C11–C12 121°, C11–C12–C13 118°, C12–C13–N14 119°, C12–C13–C17 122°, N14–C13–C17 119°, C13–N14–O15 118°, C13–N14–O16 117°, O15–N14–O16 125°, C13–C17–C18 119°, C10–C18–C17 120°